Proton affinities, computed (gas phase, 298.15 K, ±2 kJ/mol)

C=CC(OC(=O)CC(=O)OC)C(N)=O:

ion formed,atom,proton affinity (kJ/mol)
C=CC(OC(=O)CC(=O)OC)C(N)=[OH+],O,923
C=CC(OC(=[OH+])CC(=O)OC)C(N)=O,O,889

COc1cccc(CC(C)(C)C)c1:

ion formed,atom,proton affinity (kJ/mol)
C[OH+]c1cccc(CC(C)(C)C)c1,O,797

SN1CCN=N1:

ion formed,atom,proton affinity (kJ/mol)
[SH2+]N1CCN=N1,S,765